Computed conformers of CS[C@@H]1CC[C@@H](P(C)C)CC1 (isolated molecules, atoms numbered as in the SMILES, hydrogens last, ±0.1 kcal/mol)

| conformer | shape | relative energy (kcal/mol) |
| --- | --- | --- |
| 1 | C1-S2-C3-C4 -168°; C5-C6-P7-C8 -68°; S2 on C3 equatorial; P7 on C6 equatorial | 0.00 |
| 2 | C1-S2-C3-C4 64°; C5-C6-P7-C8 -69°; S2 on C3 equatorial; P7 on C6 equatorial | 0.56 |
| 3 | C1-S2-C3-C4 -68°; C5-C6-P7-C8 -179°; S2 on C3 equatorial; P7 on C6 equatorial | 1.04 |
| 4 | C1-S2-C3-C4 -69°; C5-C6-P7-C8 46°; S2 on C3 equatorial; P7 on C6 equatorial | 1.07 |
| 5 | C1-S2-C3-C4 62°; C5-C6-P7-C8 -178°; S2 on C3 equatorial; P7 on C6 equatorial | 1.58 |